# Computed isomers (gas phase, 298.15 K)

## C14H20N2OS2 (±0.013 eV)

{"isomer": "CO[C@]12CCC[C@H](Sc3ccncc3)[C@@H]1CSCN2", "relative_enthalpy_ev": 0.048}
{"isomer": "CO[C@]12CCC[C@@H](Sc3ccncc3)[C@H]1CSCN2", "relative_enthalpy_ev": 0.073}
{"isomer": "CO[C@]12CCC[C@H](Sc3ccncc3)[C@H]1CSCN2", "relative_enthalpy_ev": 0.082}
{"isomer": "CO[C@]12CCC[C@@H](Sc3ccncc3)[C@@H]1CSCN2", "relative_enthalpy_ev": 0.000}

## C8H16NOP (±0.009 eV)

{"isomer": "CN(C)/C=C/[C@H](C=O)P(C)C", "relative_enthalpy_ev": 0.000}
{"isomer": "CN(C)/C=C\\[C@H](C=O)P(C)C", "relative_enthalpy_ev": 0.163}

## C10H21NSi (±0.02 eV)

{"isomer": "C=C[C@H]1CCCCN1[Si](C)(C)C", "relative_enthalpy_ev": 0.208}
{"isomer": "CN(C)/C=C/[C@H]1C[C@@H]1[Si](C)(C)C", "relative_enthalpy_ev": 1.831}
{"isomer": "C[Si](C)(C)[C@H]1C=CCC[C@@H]1CN", "relative_enthalpy_ev": 0.536}
{"isomer": "CC(C)(C)[C@H](C#N)C[Si](C)(C)C", "relative_enthalpy_ev": 0.000}
{"isomer": "CN(C)/C(=C/[Si](C)(C)C)C1CC1", "relative_enthalpy_ev": 1.867}
{"isomer": "C=C(C)/C=C/N(C)C[Si](C)(C)C", "relative_enthalpy_ev": 1.447}
{"isomer": "C/N=C(\\C[Si](C)(C)C)C1CCC1", "relative_enthalpy_ev": 1.297}
{"isomer": "C=CC/C=C/N(C)C[Si](C)(C)C", "relative_enthalpy_ev": 1.802}

## C9H14N2O2S2 (±0.011 eV)

{"isomer": "C=C[C@H]1N[C@H]2NCO[C@H](C=O)[C@@]2(SC)S1", "relative_enthalpy_ev": 0.087}
{"isomer": "C=C[C@H]1N[C@H]2NCO[C@H](C=O)[C@]2(SC)S1", "relative_enthalpy_ev": 0.217}
{"isomer": "C=C[C@H]1N[C@H]2NCO[C@@H](C=O)[C@]2(SC)S1", "relative_enthalpy_ev": 0.121}
{"isomer": "C=C[C@H]1N[C@H]2NCO[C@@H](C=O)[C@@]2(SC)S1", "relative_enthalpy_ev": 0.000}

## C9H18N2O2 (±0.01 eV)

{"isomer": "CC(=O)N[C@H]1CCC[C@@H](N(C)C)O1", "relative_enthalpy_ev": 0.000}
{"isomer": "CC(=O)N[C@H]1CCC[C@H](N(C)C)O1", "relative_enthalpy_ev": 0.066}

## C9H14BrFN4O3S (±0.013 eV)

{"isomer": "CS[C@]1(N)CN(/C=N/O/C=N/O)C[C@@]1(F)CC(=O)Br", "relative_enthalpy_ev": 0.138}
{"isomer": "CS[C@]1(N)CN(/C=N\\O/C=N/O)C[C@]1(F)CC(=O)Br", "relative_enthalpy_ev": 0.137}
{"isomer": "CS[C@]1(N)CN(/C=N/O/C=N\\O)C[C@]1(F)CC(=O)Br", "relative_enthalpy_ev": 0.000}
{"isomer": "CS[C@]1(N)CN(/C=N/O/C=N/O)C[C@]1(F)CC(=O)Br", "relative_enthalpy_ev": 0.081}

## C11H16O2 (±0.02 eV)

{"isomer": "C#CC/C(O)=C/C(=O)CC(C)(C)C", "relative_enthalpy_ev": 1.036}
{"isomer": "C=CC[C@H]1COC(=O)[C@@H]1C1CCC1", "relative_enthalpy_ev": 0.555}
{"isomer": "C=CCC[C@H](C)OC(=O)CC#CC", "relative_enthalpy_ev": 1.310}
{"isomer": "C=CC[C@H]1CCC=C[C@H]1OC(C)=O", "relative_enthalpy_ev": 0.000}

## C6H7NS (±0.008 eV)

{"isomer": "C/N=C\\c1cccs1", "relative_enthalpy_ev": 0.191}
{"isomer": "C/N=C/c1cccs1", "relative_enthalpy_ev": 0.000}